Isomers, computed (gas phase, 298.15 K)

C6H7N3O (±0.02 eV):

{"isomer": "NCc1cnc(C=O)nc1", "relative_enthalpy_ev": 0.944}
{"isomer": "CC(=O)NCC(C#N)C#N", "relative_enthalpy_ev": 0.494}
{"isomer": "CC(=O)c1nccc(N)n1", "relative_enthalpy_ev": 0.000}
{"isomer": "C#Cn1ncc(OCC)n1", "relative_enthalpy_ev": 3.833}

C11H20O (±0.01 eV):

{"isomer": "CO[C@H]1CCC=C[C@@H]1C(C)(C)C", "relative_enthalpy_ev": 0.000}
{"isomer": "CO[C@H]1CCC=C[C@H]1C(C)(C)C", "relative_enthalpy_ev": 0.005}

C12H17NO (±0.03 eV):

{"isomer": "CC(C)(C)[C@H]1C[N@]1Oc1ccccc1", "relative_enthalpy_ev": 2.877}
{"isomer": "Nc1ccc([C@@H]2CC[C@@H](O)CC2)cc1", "relative_enthalpy_ev": 0.000}
{"isomer": "N[C@@H]1CC[C@@H](Oc2ccccc2)CC1", "relative_enthalpy_ev": 0.436}
{"isomer": "OCC[C@H]1CC[C@H](c2ccncc2)C1", "relative_enthalpy_ev": 0.630}
{"isomer": "COc1ccc([C@H]2C[C@@H]2N(C)C)cc1", "relative_enthalpy_ev": 2.129}
{"isomer": "Nc1ccc([C@H]2CC[C@@H](CO)C2)cc1", "relative_enthalpy_ev": 0.352}
{"isomer": "COc1ccc([C@H]2N[C@H]2C(C)C)cc1", "relative_enthalpy_ev": 1.666}
{"isomer": "CO[C@@H]1CC[C@H](c2ccncc2)CC1", "relative_enthalpy_ev": 0.718}

C6H15N3O (±0.009 eV):

{"isomer": "CN(C)C/C(=N\\O)N(C)C", "relative_enthalpy_ev": 0.000}
{"isomer": "CN(C)C/C(=N/O)N(C)C", "relative_enthalpy_ev": 0.096}

C10H13BrO3S (±0.03 eV):

{"isomer": "COc1ccc(C[C@H](Br)S(C)(=O)=O)cc1", "relative_enthalpy_ev": 0.043}
{"isomer": "CS(=O)(=O)[C@H](Br)CCOc1ccccc1", "relative_enthalpy_ev": 0.000}

C6H11NO5 (±0.02 eV):

{"isomer": "COCCOC(=O)OCC(N)=O", "relative_enthalpy_ev": 0.368}
{"isomer": "CC(=O)OCOC(=O)OCCN", "relative_enthalpy_ev": 0.075}
{"isomer": "COCOC(=O)NCC(=O)OC", "relative_enthalpy_ev": 0.340}
{"isomer": "COCOC(=O)NCOC(C)=O", "relative_enthalpy_ev": 0.000}